Geometry (calculated, gas phase, Å, at the energy minimum)

24
C7H12O5
H 0.532 2.741 0.435
C -1.756 0.575 0.079
C 2.075 0.851 -0.237
C 4.347 0.544 -0.665
H 4.602 0.476 0.388
C -0.345 1.037 0.382
O -0.354 2.442 0.202
C 0.679 0.374 -0.527
O 2.356 1.789 0.474
H -1.992 0.727 -0.975
H -0.104 0.789 1.420
H -3.471 -2.751 1.511
O -1.212 -1.614 0.943
O 2.993 0.121 -0.876
C -3.590 -2.579 0.444
H -2.458 1.191 0.641
H 4.476 1.571 -0.998
H -2.948 -3.265 -0.101
H 0.652 -0.710 -0.419
H -4.625 -2.704 0.149
O -3.261 -1.223 0.119
H 0.457 0.613 -1.570
C -2.008 -0.864 0.434
H 4.956 -0.131 -1.253
SMILES: COC(=O)CC(O)CC(=O)OC